**Proton affinities, calculated (gas phase, 298.15 K, ±0.5 kcal/mol)**

**CNC1CC(C)C1(C)F**

| ion formed | atom | proton affinity (kcal/mol) |
| --- | --- | --- |
| C[NH2+]C1CC(C)C1(C)F | N | 226.5 |

**COCc1ccc(-c2ccncc2)o1**

| ion formed | atom | proton affinity (kcal/mol) |
| --- | --- | --- |
| COCc1ccc(-c2cc[nH+]cc2)o1 | N | 231.9 |
| C[OH+]Cc1ccc(-c2ccncc2)o1 | O | 195.1 |

**CSCCCCBr**

| ion formed | atom | proton affinity (kcal/mol) |
| --- | --- | --- |
| C[SH+]CCCCBr | S | 201.1 |

**CS(=O)(=O)C1CC(Cc2ccccc2)C(=O)O1**

| ion formed | atom | proton affinity (kcal/mol) |
| --- | --- | --- |
| CS(=O)(=O)C1CC(Cc2ccccc2)C(=[OH+])O1 | O | 202.6 |
| CS(=O)(=[OH+])C1CC(Cc2ccccc2)C(=O)O1 | O | 198.8 |

**Nc1cc(F)[nH]n1**

| ion formed | atom | proton affinity (kcal/mol) |
| --- | --- | --- |
| Nc1cc(F)[nH][nH+]1 | N | 216.7 |
| [NH3+]c1cc(F)[nH]n1 | N | 206.1 |

**CCN1CCC(C(C)C)CC1**

| ion formed | atom | proton affinity (kcal/mol) |
| --- | --- | --- |
| CC[NH+]1CCC(C(C)C)CC1 | N | 235.4 |

**C#CCCC(=NC)OC**

| ion formed | atom | proton affinity (kcal/mol) |
| --- | --- | --- |
| C#CCCC(=[NH+]C)OC | N | 230.1 |

**C#CC1CCSC1**

| ion formed | atom | proton affinity (kcal/mol) |
| --- | --- | --- |
| C#CC1CC[SH+]C1 | S | 199.8 |

**NC(=O)C=O**

| ion formed | atom | proton affinity (kcal/mol) |
| --- | --- | --- |
| NC(=[OH+])C=O | O | 193.9 |
| NC(=O)C=[OH+] | O | 178.6 |

**COc1ccc2cccc(C(N)=O)c2c1**

| ion formed | atom | proton affinity (kcal/mol) |
| --- | --- | --- |
| COc1ccc2cccc(C(N)=[OH+])c2c1 | O | 217.2 |
| C[OH+]c1ccc2cccc(C(N)=O)c2c1 | O | 191.7 |